Computed effects of one substituent (isolated molecules, 298.15 K, ±0.5 kcal/mol)

Addition of hydrogen cyanide to the carbonyl group with C#N:

substituent: molecule | product | reaction enthalpy (kcal/mol)
carbamoyl: [N-]=[N+]=NC(=O)CC(=O)CC(N)=O | N#CC(O)(CC(N)=O)CC(=O)N=[N+]=[N-] | -13.3
isopropyl: CC(C)CC(=O)CC(=O)N=[N+]=[N-] | CC(C)CC(O)(C#N)CC(=O)N=[N+]=[N-] | -12.1
cyano: N#CCC(=O)CC(=O)N=[N+]=[N-] | N#CCC(O)(C#N)CC(=O)N=[N+]=[N-] | -12.3
acetamido: CC(=O)NCC(=O)CC(=O)N=[N+]=[N-] | CC(=O)NCC(O)(C#N)CC(=O)N=[N+]=[N-] | -14.4
tert-butyl: CC(C)(C)CC(=O)CC(=O)N=[N+]=[N-] | CC(C)(C)CC(O)(C#N)CC(=O)N=[N+]=[N-] | -11.2
methoxy: COCC(=O)CC(=O)N=[N+]=[N-] | COCC(O)(C#N)CC(=O)N=[N+]=[N-] | -13.3
H: CC(=O)CC(=O)N=[N+]=[N-] | CC(O)(C#N)CC(=O)N=[N+]=[N-] | -13.6

Bond dissociation enthalpy:

substituent: molecule | product | bond dissociation enthalpy (kcal/mol)
cyclopropyl: CN(CCN)C(=O)CC1CC1 | [CH3] + NCC[N]C(=O)CC1CC1 | 87.9
methoxy: COCC(=O)N(C)CCN | COCC(=O)[N]CCN + [CH3] | 88.9
methoxycarbonyl: COC(=O)CC(=O)N(C)CCN | COC(=O)CC(=O)[N]CCN + [CH3] | 88.4
formyl: CN(CCN)C(=O)CC=O | [CH3] + NCC[N]C(=O)CC=O | 89.2
acetyl: CC(=O)CC(=O)N(C)CCN | CC(=O)CC(=O)[N]CCN + [CH3] | 89.1
chloro: CN(CCN)C(=O)CCl | [CH3] + NCC[N]C(=O)CCl | 89.5
bromo: CN(CCN)C(=O)CBr | [CH3] + NCC[N]C(=O)CBr | 88.6
isopropenyl: C=C(C)CC(=O)N(C)CCN | C=C(C)CC(=O)[N]CCN + [CH3] | 89.3
mercapto: CN(CCN)C(=O)CS | [CH3] + NCC[N]C(=O)CS | 88.6
fluoro: CN(CCN)C(=O)CF | [CH3] + NCC[N]C(=O)CF | 88.4
vinyl: C=CCC(=O)N(C)CCN | C=CCC(=O)[N]CCN + [CH3] | 88.5
carboxy: CN(CCN)C(=O)CC(=O)O | [CH3] + NCC[N]C(=O)CC(=O)O | 91.4
trifluoromethyl: CN(CCN)C(=O)CC(F)(F)F | [CH3] + NCC[N]C(=O)CC(F)(F)F | 87.8
carbamoyl: CN(CCN)C(=O)CC(N)=O | [CH3] + NCC[N]C(=O)CC(N)=O | 91.7
ethynyl: C#CCC(=O)N(C)CCN | C#CCC(=O)[N]CCN + [CH3] | 88.6
aminomethyl: CN(CCN)C(=O)CCN | [CH3] + NCC[N]C(=O)CCN | 88.4
silyl: CN(CCN)C(=O)C[SiH3] | [CH3] + NCC[N]C(=O)C[SiH3] | 89.2
isopropyl: CC(C)CC(=O)N(C)CCN | CC(C)CC(=O)[N]CCN + [CH3] | 87.7
benzyl: CN(CCN)C(=O)CCc1ccccc1 | [CH3] + NCC[N]C(=O)CCc1ccccc1 | 88.8
hydroxy: CN(CCN)C(=O)CO | [CH3] + NCC[N]C(=O)CO | 89.5
H: CC(=O)N(C)CCN | CC(=O)[N]CCN + [CH3] | 88.1
acetamido: CC(=O)NCC(=O)N(C)CCN | CC(=O)NCC(=O)[N]CCN + [CH3] | 89.6
nitro: CN(CCN)C(=O)C[N+](=O)[O-] | [CH3] + NCC[N]C(=O)C[N+](=O)[O-] | 88.7
methylthio: CSCC(=O)N(C)CCN | CSCC(=O)[N]CCN + [CH3] | 88.3
dimethylamino: CN(C)CC(=O)N(C)CCN | CN(C)CC(=O)[N]CCN + [CH3] | 88.9
amino: CN(CCN)C(=O)CN | [CH3] + NCC[N]C(=O)CN | 87.3
methylsulfonyl: CN(CCN)C(=O)CS(C)(=O)=O | [CH3] + CS(=O)(=O)CC(=O)[N]CCN | 91.5
ethyl: CCCC(=O)N(C)CCN | CCCC(=O)[N]CCN + [CH3] | 88.1
cyano: CN(CCN)C(=O)CC#N | [CH3] + N#CCC(=O)[N]CCN | 89.7
phenyl: CN(CCN)C(=O)Cc1ccccc1 | [CH3] + NCC[N]C(=O)Cc1ccccc1 | 88.7
acetoxy: CC(=O)OCC(=O)N(C)CCN | CC(=O)OCC(=O)[N]CCN + [CH3] | 89.8
methyl: CCC(=O)N(C)CCN | CCC(=O)[N]CCN + [CH3] | 88.1
hydroxymethyl: CN(CCN)C(=O)CCO | [CH3] + NCC[N]C(=O)CCO | 89.6
tert-butyl: CN(CCN)C(=O)CC(C)(C)C | [CH3] + CC(C)(C)CC(=O)[N]CCN | 87.9

4-cyanophenyl: N#Cc1ccc(CC=S)cc1 | [CH2]c1ccc(C#N)cc1 + [CH]=S | 71.4
4-(trifluoromethyl)phenyl: FC(F)(F)c1ccc(CC=S)cc1 | [CH2]c1ccc(C(F)(F)F)cc1 + [CH]=S | 72.3
isopropyl: CC(C)CC=S | [CH2]C(C)C + [CH]=S | 85.3
2-thienyl: S=CCc1cccs1 | [CH]=S + [CH2]c1cccs1 | 69.7
carboxy: O=C(O)CC=S | [CH2]C(=O)O + [CH]=S | 79.5
oxiranyl: S=CCC1CO1 | [CH]=S + [CH2]C1CO1 | 82.1
methylthio: CSCC=S | [CH2]SC + [CH]=S | 78.5
acetamido: CC(=O)NCC=S | [CH2]NC(C)=O + [CH]=S | 79.9
formyl: O=CCC=S | [CH2]C=O + [CH]=S | 76.3
aminomethyl: NCCC=S | [CH2]CN + [CH]=S | 85.5
chloromethyl: S=CCCCl | [CH]=S + [CH2]CCl | 83.5
tert-butyl: CC(C)(C)CC=S | [CH2]C(C)(C)C + [CH]=S | 85.3
amino: NCC=S | [CH2]N + [CH]=S | 79.1
acetyl: CC(=O)CC=S | [CH2]C(C)=O + [CH]=S | 78.2
4-aminophenyl: Nc1ccc(CC=S)cc1 | [CH2]c1ccc(N)cc1 + [CH]=S | 72.2
4-methylphenyl: Cc1ccc(CC=S)cc1 | [CH2]c1ccc(C)cc1 + [CH]=S | 72.7
trimethylsilyl: C[Si](C)(C)CC=S | [CH2][Si](C)(C)C + [CH]=S | 86.4
fluoromethyl: FCCC=S | [CH2]CF + [CH]=S | 84.8
methoxymethyl: COCCC=S | [CH2]COC + [CH]=S | 85.6
ethynyl: C#CCC=S | C#C[CH2] + [CH]=S | 72.3
dimethylphosphino: CP(C)CC=S | [CH2]P(C)C + [CH]=S | 81.7
fluoro: FCC=S | [CH2]F + [CH]=S | 84.3
4-chlorophenyl: S=CCc1ccc(Cl)cc1 | [CH]=S + [CH2]c1ccc(Cl)cc1 | 72.3
phenyl: S=CCc1ccccc1 | [CH]=S + [CH2]c1ccccc1 | 72.8
trifluoromethyl: FC(F)(F)CC=S | [CH2]C(F)(F)F + [CH]=S | 85.3
silyl: [SiH3]CC=S | [CH2][SiH3] + [CH]=S | 84.5
cyclopropyl: S=CCC1CC1 | [CH]=S + [CH2]C1CC1 | 82.1
H: CC=S | [CH3] + [CH]=S | 85.8
4-fluorophenyl: Fc1ccc(CC=S)cc1 | [CH2]c1ccc(F)cc1 + [CH]=S | 72.7
2-hydroxyethyl: OCCCC=S | [CH2]CCO + [CH]=S | 85.3
propargyl: C#CCCC=S | C#CC[CH2] + [CH]=S | 85.3
acetoxy: CC(=O)OCC=S | [CH2]OC(C)=O + [CH]=S | 83.3
carbamoyl: NC(=O)CC=S | [CH2]C(N)=O + [CH]=S | 80.8
4-nitrophenyl: O=[N+]([O-])c1ccc(CC=S)cc1 | [CH2]c1ccc([N+](=O)[O-])cc1 + [CH]=S | 71.4
cyclobutyl: S=CCC1CCC1 | [CH]=S + [CH2]C1CCC1 | 84.4
cyano: N#CCC=S | [CH2]C#N + [CH]=S | 75.0
hydroxy: OCC=S | [CH2]O + [CH]=S | 84.0
ethyl: CCCC=S | [CH2]CC + [CH]=S | 84.9
phenoxy: S=CCOc1ccccc1 | [CH]=S + [CH2]Oc1ccccc1 | 81.2
mercapto: S=CCS | [CH]=S + [CH2]S | 78.9